**Conformers of Cc1ccc([C@H]2CC[C@@H](C)C2=O)cc1 (computed, isolated molecules, atoms numbered as in the SMILES, hydrogens last, from a machine-learned potential, ±0.1 kcal/mol)**

conformer: shape; ΔE (kcal/mol)
1: C4-C5-C6-C7 175°; 0.00
2: C4-C5-C6-C7 -73°; 0.34